## Geometry (computed, isolated molecules, Å, at the energy minimum)

45
C13H22F3N3O4
O -2.284 0.476 0.101
F 2.353 -3.610 4.202
O 0.032 -2.471 1.576
H -1.008 2.928 -3.580
C 2.138 2.341 -3.001
O -0.220 -0.349 0.753
C 0.781 2.692 -2.376
H 3.649 -1.502 3.204
F -4.931 -1.908 0.172
C -4.134 -0.941 -0.351
N 0.138 1.450 -1.975
C 1.375 -2.168 1.875
H 2.763 3.237 -3.033
H -0.025 4.384 -3.475
H 1.762 -1.415 1.193
H 1.347 -2.204 5.214
H -4.742 -0.068 -0.581
C 2.761 -0.897 3.401
C 0.014 3.300 -3.564
H -0.290 2.206 -0.081
C 1.331 -2.651 4.223
H 2.816 -0.529 4.424
N 1.521 -1.650 3.235
H 1.425 0.998 -4.308
F -3.630 -1.420 -1.518
C -0.839 -1.371 1.516
H 0.398 -3.176 4.037
H 0.197 2.404 -5.581
H -0.279 -0.758 3.215
H -1.028 -0.603 -1.134
H 2.752 -0.046 2.724
C -0.994 0.131 -0.326
H 0.867 3.387 -1.534
H -3.466 -0.301 1.557
C -3.017 -0.632 0.621
H -2.613 -2.538 1.542
C -0.333 1.386 -0.804
H 2.667 1.566 -2.451
C -2.124 -1.838 0.872
C 0.818 2.862 -4.815
H 1.914 -3.106 1.738
H 1.314 3.725 -5.261
N 1.847 1.917 -4.366
O -1.136 -0.882 2.776
H -1.886 -2.354 -0.055
SMILES: CN(CF)CO[C@]1(O)C[C@H](C(F)F)O[C@@H](/C=N/[C@@H]2CCNC2)O1

45
C13H22F3N3O4
H -0.519 2.910 0.318
C 0.411 -2.176 -3.393
H -1.290 -1.275 -0.645
H -3.091 -1.101 3.552
C -1.065 -0.676 2.844
H 1.172 4.776 0.177
O -0.354 1.187 -0.766
N -0.739 -0.029 1.581
F 2.968 4.375 0.920
H -1.847 -2.271 -2.048
F 2.646 5.028 -1.141
H 0.907 -1.634 2.664
N 0.003 -1.393 -2.231
H 0.835 -0.789 -0.429
H -0.541 -2.963 1.431
H 2.015 -1.436 -1.599
N -0.675 -3.016 2.434
H -2.691 -3.461 2.023
H -0.621 0.411 -3.059
H -0.433 1.791 2.531
H 2.936 2.449 -0.728
H 0.939 -3.089 -3.109
C -0.445 1.199 1.610
H -2.914 -1.081 1.800
C 2.110 4.305 -0.122
H -0.468 -2.446 -3.976
C 1.945 2.870 -0.569
H 1.734 2.909 -2.719
C -0.083 -1.845 3.062
C -1.004 -1.967 -1.432
C -2.432 -1.379 2.730
O -0.348 1.340 -3.016
H 0.320 3.522 -1.868
H 0.008 -2.029 4.136
H 1.063 -1.566 -4.014
F -0.563 -3.148 -0.781
C 1.114 -0.835 -1.479
H -2.280 -3.305 3.729
H -1.032 0.042 3.671
C -0.015 1.935 0.368
O 1.484 0.449 -1.949
C -2.100 -2.890 2.735
C 0.457 1.412 -1.903
C 1.111 2.772 -1.841
O 1.371 2.117 0.498
SMILES: CN(CF)CO[C@]1(O)C[C@@H](C(F)F)O[C@H](/C=N/[C@H]2CCNC2)O1

45
C16H27FSi
C -0.882 1.015 0.530
H 3.572 0.281 -0.838
H -3.587 -2.820 1.037
H 3.995 2.124 0.065
Si -1.466 -2.366 -0.028
H -1.391 -0.313 2.188
C -2.214 -2.388 -1.745
H -0.287 -4.173 1.235
C -2.117 0.967 -0.369
H -1.450 -2.654 -2.477
H -0.114 2.906 -1.072
H -3.002 -3.143 -1.796
H -0.333 1.014 2.621
H 1.173 2.643 -2.238
H 1.117 -3.118 -0.550
C -0.917 -4.121 0.346
C -2.814 -2.077 1.246
H 1.981 3.883 1.198
H -2.862 1.679 -0.011
C 2.591 -0.101 -0.613
H -2.445 -2.274 2.254
C 1.685 2.832 1.206
C 3.272 2.563 -0.622
H 3.411 3.643 -0.602
H 3.494 2.221 -1.633
H -2.642 -1.434 -2.046
H 2.351 2.300 1.886
C 1.531 0.736 -0.249
C 0.955 3.008 -1.234
H -0.557 2.044 0.492
H -3.285 -1.098 1.244
C 0.090 -1.256 -0.082
C 0.268 0.149 0.039
F 3.452 -2.236 -1.044
H -0.383 -4.597 -0.477
H -2.590 -0.008 -0.399
C -1.187 0.736 2.004
C 1.190 -2.045 -0.452
C 1.824 2.254 -0.213
H 0.682 2.777 1.616
H -1.852 1.235 -1.392
H -1.810 -4.719 0.539
C 2.406 -1.459 -0.699
H -2.051 1.316 2.334
H 1.198 4.071 -1.201
SMILES: CC(C)c1c(C(C)(C)C)cc(F)cc1[Si](C)(C)C

31
C9H19NO2
O -0.625 -0.700 2.360
H 1.838 3.367 -1.004
H -1.025 -2.187 -2.465
C 0.872 -2.567 2.157
H -2.314 0.114 0.753
H 0.631 -3.288 1.377
C 0.281 -1.242 1.782
H -3.033 0.448 -0.846
N -1.454 -0.975 -0.818
C 1.018 2.657 -0.901
H -0.314 0.915 0.830
C -2.600 -0.330 -0.197
H 1.586 2.290 1.761
H 0.622 2.461 -1.895
H 1.955 -2.492 2.219
H 2.626 0.874 1.588
C 2.250 1.758 1.077
O 0.917 -0.732 0.712
H -3.366 -1.077 0.002
H 0.308 -0.493 -1.796
H 0.235 3.140 -0.312
H -0.821 0.862 -1.648
C -0.408 -0.014 -1.125
C 1.509 1.392 -0.203
H 2.197 0.863 -0.869
H -2.646 -2.382 -1.789
C -1.871 -1.657 -2.030
H -2.274 -0.964 -2.785
C 0.354 0.446 0.107
H 3.095 2.409 0.855
H 0.457 -2.895 3.103
SMILES: CC(=O)O[C@H](CN(C)C)C(C)C

29
C14H12O2S
C -2.927 0.500 -0.728
H 1.316 0.282 3.892
C -1.202 0.372 1.471
C 0.965 0.293 2.870
C -0.830 -0.180 0.246
H -4.295 1.483 0.597
C -1.220 -0.657 -2.143
C -3.323 1.020 0.498
H -1.289 -2.034 -5.388
H -0.946 0.381 3.593
C 2.057 0.349 1.879
H 5.236 0.522 2.335
S -2.327 -1.203 -3.346
C -0.367 0.337 2.676
H 4.318 1.380 1.065
O 1.981 0.386 0.674
C 0.075 -0.803 -2.575
H 4.437 -0.386 1.020
H 1.093 -1.537 -4.397
C -2.472 0.952 1.591
C -1.062 -1.619 -4.421
H 0.123 -0.670 0.151
C 4.379 0.481 1.674
O 3.237 0.384 2.530
C -1.677 -0.111 -0.862
C 0.164 -1.354 -3.880
H 0.925 -0.498 -1.983
H -2.785 1.356 2.546
H -3.584 0.574 -1.585
SMILES: COC(=O)/C=C\c1cccc(-c2cccs2)c1